Geometry and vibrations, calculated (isolated molecules, Å, at the energy minimum):

CC(=O)C[C@H]1NC(=O)[C@@H]1Cl, C6H8ClNO2

Harmonic vibrations (cm^-1): 36, 63, 88, 105, 113, 161, 252, 290, 312, 451, 467, 509, 522, 613, 643, 731, 811, 846, 866, 936, 963, 991, 1056, 1084, 1106, 1172, 1184, 1199, 1229, 1258, 1284, 1355, 1383, 1402, 1426, 1451, 1474, 1486, 1770, 1872, 3030, 3047, 3075, 3096, 3117, 3126, 3168, 3627
Zero-point energy: 360 kJ/mol
Entropy at 298.15 K (vibrations below 60 cm^-1 counted as 60): 431.6 J/(mol K)
Rotational constants (GHz): 2.118, 0.604, 0.515

18
C6H8ClNO2
H 0.9882 0.8233 1.2556
C 0.1778 -1.7217 2.0657
H -0.0737 -0.8084 -1.1093
O -1.3788 1.6840 0.0690
C -0.8122 1.1699 -0.8715
H -1.9563 2.2330 -2.3262
C -1.1440 1.5144 -2.2969
H 1.5731 -2.0260 0.3567
H -1.3917 -0.2314 1.8787
H 1.1665 0.4294 -1.2003
Cl 2.8961 -1.0750 2.0434
H -1.4232 0.6126 -2.8420
N -0.5232 -0.6493 1.5882
C 1.3875 -1.3408 1.1787
H -0.2647 1.9291 -2.7902
C 0.2672 0.1277 -0.6572
C 0.5744 -0.0779 0.8063
O -0.0631 -2.5929 2.8511

CC(=O)C[C@H]1NC(=O)[C@@H]1[SiH3], C6H11NO2Si

Harmonic vibrations (cm^-1): 39, 62, 88, 101, 109, 123, 135, 208, 278, 314, 445, 465, 485, 502, 572, 587, 614, 686, 738, 812, 848, 864, 927, 939, 957, 962, 968, 987, 1046, 1077, 1085, 1142, 1166, 1194, 1206, 1251, 1277, 1354, 1384, 1401, 1423, 1448, 1474, 1486, 1770, 1844, 2245, 2259, 2278, 3029, 3046, 3054, 3077, 3086, 3116, 3165, 3623
Zero-point energy: 424 kJ/mol
Entropy at 298.15 K (vibrations below 60 cm^-1 counted as 60): 454.0 J/(mol K)
Rotational constants (GHz): 2.085, 0.601, 0.519

21
C6H11NO2Si
H 0.2901 -3.7741 -0.1302
C 1.1125 1.5782 1.2838
O 1.8093 2.2556 1.9911
C -0.8457 -2.0159 0.3135
H -0.2704 2.7491 -2.3796
H -0.1454 -1.0425 -1.4552
C -0.1984 0.4026 0.1448
O -1.5874 -1.6922 1.2164
H 1.7236 1.0776 -0.7708
H -0.2609 0.3036 2.3874
H -1.0616 -3.4918 -1.2127
N 0.1950 0.5956 1.5385
C 0.0351 -0.9951 -0.3778
H 1.0785 -1.2840 -0.2216
C 0.8630 1.4769 -0.2331
H 1.2885 4.0613 -1.0973
Si 0.2216 3.0501 -1.0191
C -0.7455 -3.4366 -0.1705
H -1.2290 0.7102 -0.0416
H -1.3716 -4.0808 0.4382
H -0.9013 3.5522 -0.2041